# Proton affinities of O=P(O)(O)CC(F)(F)F (computed, gas phase, 298.15 K, ±0.5 kcal/mol)

ion formed: atom, proton affinity (kcal/mol)
- OP(O)(=[OH+])CC(F)(F)F: O, 198.2
- O=P(O)([OH2+])CC(F)(F)F: O, 166.4